Geometry (calculated, gas phase, Å, at the energy minimum)

15
C5H6O4
C 0.557 0.438 -1.584
O 2.874 -0.027 -0.106
C 1.836 -0.134 0.495
H 1.089 1.384 -1.682
C -0.600 -0.153 0.603
H 1.141 -0.300 -2.133
O -2.847 -0.394 1.109
C 0.497 0.050 -0.144
H -0.433 0.527 -2.011
H 2.705 -0.531 2.090
O -2.381 0.337 -0.954
C -1.995 -0.029 0.127
H -3.735 -0.293 0.744
O 1.787 -0.433 1.808
H -0.493 -0.440 1.638

Structure: C/C(=C\C(=O)O)C(=O)O